Electron affinities of radicals (calculated, gas phase, 298.15 K, from a machine-learned potential, ±0.5 kcal/mol)

radical: anion, electron affinity (kcal/mol)
- CC(=O)OC1CCN([NH])C(=O)C1: CC(=O)OC1CCN([NH-])C(=O)C1, 23.9
- [CH2]C(=O)OC1CCN(N)C(=O)C1: [CH2-]C(=O)OC1CCN(N)C(=O)C1, 49.3
- CN([CH]C(=O)O)C=C[N+](=O)[O-]: CN(C=C[N+](=O)[O-])[CH-]C(=O)O, 55.7
- COCOC(=O)NCC[O]: COCOC(=O)NCC[O-], 58.1
- [CH2]S(=O)(=O)c1ccc2cccc(O)c2c1: [CH2-]S(=O)(=O)c1ccc2cccc(O)c2c1, 58.8
- CS(=O)(=O)c1ccc2cccc([O])c2c1: CS(=O)(=O)c1ccc2cccc([O-])c2c1, 65.6
- COCOC(=O)[N]CCO: COCOC(=O)[N-]CCO, 72.2
- [C]#CCC1CN1C=O: [C-]#CCC1CN1C=O, 75.0
- O=C(O)c1ccncc1[S]: O=C(O)c1ccncc1[S-], 82.9